## Computed heats of reaction (isolated molecules, 298.15 K, machine-learned potential, ±0.6 kcal/mol)

{"reaction": "CCOC1CS1 + chlorine (ClCl) = CCOC1(Cl)CS1 + hydrogen chloride (Cl)", "reaction_enthalpy_kcal_per_mol": -28.7}
{"reaction": "CCOC1OC1OC + methane (C) = ethane (CC) + COC1OC1OC", "reaction_enthalpy_kcal_per_mol": 5.9}
{"reaction": "CCOCC1CCCN1 + chlorine (ClCl) = ClCCOCC1CCCN1 + hydrogen chloride (Cl)", "reaction_enthalpy_kcal_per_mol": -26.9}
{"reaction": "CCOCC1CCNC1 + methane (C) = CC1CCNC1 + CCOC", "reaction_enthalpy_kcal_per_mol": 6.9}
{"reaction": "CCOCCC1CCC1 + hydrogen ([H][H]) = CCOCCC(C)CC", "reaction_enthalpy_kcal_per_mol": -34.5}
{"reaction": "CCOCOC1CC1C + hydrogen ([H][H]) = CCCCOCOCC", "reaction_enthalpy_kcal_per_mol": -34.1}